## Enthalpies of isomers (computed, gas phase, 298.15 K, ±0.2 kcal/mol)

### C6H13NO3

isomer           relative enthalpy (kcal/mol)
OCCC/C(CCO)=N/O  0.0
OCCC/C(CCO)=N\O  0.1

### C10H20N2O5S

isomer                                       relative enthalpy (kcal/mol)
COC(=O)[C@@H]1COCN[C@H]1C(C)(C)CS(N)(=O)=O   0.0
COC(=O)[C@@H]1COCN[C@@H]1C(C)(C)CS(N)(=O)=O  1.5